# Computed enthalpies of isomers (isolated molecules, 298.15 K, ±0.3 kcal/mol)

## C12H25NO2Si

isomer: enthalpy above the lowest of these (kcal/mol)
- CC(C)[C@@H]1C[C@@H]([N+](=O)[O-])CC[C@@H]1[Si](C)(C)C: 4.0
- CC(C)[C@@H]1C[C@H]([N+](=O)[O-])CC[C@@H]1[Si](C)(C)C: 1.5
- CC(C)[C@@H]1C[C@@H]([N+](=O)[O-])CC[C@H]1[Si](C)(C)C: 0.6
- CC(C)[C@@H]1C[C@H]([N+](=O)[O-])CC[C@H]1[Si](C)(C)C: 0.0

## C7H12O

- C=C[C@@H]1C[C@@H](C)CO1: 1.1
- C=C[C@@H]1CO[C@H](C)C1: 0.0

## C14H19ClN2O3S

- CN(C)[C@@]1(Cl)OCN[C@H](C(=O)c2cccc(CO)c2)[C@@H]1S: 5.9
- CN(C)[C@@]1(Cl)OCN[C@H](C(=O)c2cccc(CO)c2)[C@H]1S: 5.2
- CN(C)[C@@]1(Cl)OCN[C@@H](C(=O)c2cccc(CO)c2)[C@@H]1S: 4.7
- CN(C)[C@@]1(Cl)OCN[C@@H](C(=O)c2cccc(CO)c2)[C@H]1S: 0.0

## C10H15NO3

- CCO[C@@H]1CC[C@H](C(=O)O)[C@H](C#N)C1: 2.2
- CCO[C@@H]1CC[C@@H](C(=O)O)[C@@H](C#N)C1: 0.6
- CCO[C@@H]1CC[C@@H](C(=O)O)[C@H](C#N)C1: 0.3
- CCO[C@@H]1CC[C@H](C(=O)O)[C@@H](C#N)C1: 0.0

## C7H10O3

- CCC(=O)/C=C\CC(=O)O: 0.0
- CCC(=O)/C=C/CC(=O)O: 0.0

## C3H4O2

- OC1=C[C@@H]1O: 51.6
- O=C1CCO1: 0.0

## C14H11F2NO

- O/N=C(/Cc1ccc(F)cc1)c1ccc(F)cc1: 1.9
- O/N=C(\Cc1ccc(F)cc1)c1ccc(F)cc1: 0.0

## C6H11BO3

- C=C(C)C/C(O)=C\B(O)O: 3.4
- C=C(C)C/C(O)=C/B(O)O: 0.0